## Electron affinities of radicals, computed (isolated molecules, 298.15 K, from a machine-learned potential, ±0.5 kcal/mol)

radical: anion; electron affinity (kcal/mol)
COCN=CC=C[NH]: COCN=CC=C[NH-]; 50.5